## Calculated tautomeric equilibria (isolated molecules, 298.15 K, ±2 kJ/mol)

tautomer A: tautomer B; ΔH (A to B) (kJ/mol); ΔG (A to B) (kJ/mol); B at equilibrium (%)
COC(=O)c1cccc(O)c1C1CC1: COC(=O)C1=CC=CC(=O)C1C1CC1; 76.5; 73.5; <1
ON=C(CC1CCC1)OC(F)(F)F: O=NC(CC1CCC1)OC(F)(F)F; 64.7; 64.0; <1